# Torsional profiles of C[S@@](=O)C=C=O, calculated (gas phase, the rest relaxed at each angle, atoms numbered as in the SMILES, hydrogens last, ±0.004 eV)

C1-S2-C4-C5 angle (degrees)	energy (eV)
0	0.024
15	0.055
30	0.097
45	0.139
60	0.166
75	0.150
90	0.103
105	0.053
120	0.016
135	0.000
150	0.007
165	0.037
180	0.081
195	0.122
210	0.122
225	0.095
240	0.071
255	0.063
270	0.065
285	0.062
300	0.043
315	0.019
330	0.006
345	0.007